Calculated enthalpies of isomers (isolated molecules, 298.15 K)

**C14H20N2O (±1.1 kJ/mol)**

isomer	relative enthalpy (kJ/mol)
NN[C@H]1CCCC[C@H]1CC(=O)c1ccccc1	2.6
NN[C@H]1CCCC[C@@H]1CC(=O)c1ccccc1	0.0

**C5H8OS (±0.7 kJ/mol)**

isomer	relative enthalpy (kJ/mol)
C/C=C/C(=O)CS	0.0
C/C=C\C(=O)CS	8.6

**C9H17F3N2O2S2 (±1.2 kJ/mol)**

isomer	relative enthalpy (kJ/mol)
CCO[C@H]1[C@H](C(F)(F)F)[C@H](S)CS[C@@]1(NN)OC	0.0
CCO[C@H]1[C@H](C(F)(F)F)[C@H](S)CS[C@]1(NN)OC	12.1
CCO[C@H]1[C@H](C(F)(F)F)[C@@H](S)CS[C@@]1(NN)OC	9.5
CCO[C@H]1[C@H](C(F)(F)F)[C@@H](S)CS[C@]1(NN)OC	11.6

**C13H22S (±1 kJ/mol)**

isomer	relative enthalpy (kJ/mol)
C1CC[C@]23CC[C@H]2CCSCC[C@@H]3C1	22.3
C1CC[C@]23CC[C@H]2CCSCC[C@H]3C1	22.8
C1CC[C@]23CC[C@@H]2CCSCC[C@@H]3C1	0.0
C1CC[C@]23CC[C@@H]2CCSCC[C@H]3C1	8.3

**C6H12F2N2 (±0.8 kJ/mol)**

isomer	relative enthalpy (kJ/mol)
C/N=C(\CN(C)C)C(F)F	0.0
C/N=C(/CN(C)C)C(F)F	9.9

**C5H11NO2 (±1.5 kJ/mol)**

isomer	relative enthalpy (kJ/mol)
C[C@H]1C[C@@H](NO)CO1	249.2
OCC[C@H]1N[C@H]1CO	202.4
CC[C@H](O)CC(N)=O	0.0
CC(=N)OCCCO	104.3
CON1CC[C@H](O)C1	274.4
COC[C@H]1O[C@@H]1CN	252.6
CO[C@H]1CO[C@@H](N)C1	143.5
CO[C@H](O)CN1CC1	235.8